**Computed bonds broken and formed (isolated molecules, 298.15 K, bond dissociation enthalpies in kcal/mol, ±0.5 kcal/mol)**

C=C(C)CS(=O)(=O)O + CCl (chloromethane) → CCS(=O)(=O)O + C=C(C)Cl: ΔH -2.0 kcal/mol
  broken: C-C in C=C(C)CS(=O)(=O)O 102.2, C-Cl in CCl (chloromethane) 83.6
  formed: C-C in CCS(=O)(=O)O 93.8, C-Cl in C=C(C)Cl 94.0